# Acidities (computed, gas phase, 298.15 K, machine-learned potential, ±0.4 kcal/mol)

## acetylacetone, CC(=O)CC(C)=O

ion formed: atom; deprotonation enthalpy (kcal/mol)
CC(=O)[CH-]C(C)=O: C; 341.5
[CH2-]C(=O)CC(C)=O: C; 358.3

## NC(O)CC(F)(F)F

NC([O-])CC(F)(F)F: O; 362.2
[NH-]C(O)CC(F)(F)F: N; 374.2